Computed enthalpies of isomers (gas phase, 298.15 K, ±0.3 kcal/mol)

C7H12F3NS:

isomer	ΔH relative to the lowest isomer listed (kcal/mol)
CS[C@@H]1CC[C@@H](C(F)(F)F)CN1	0.0
CS[C@@H]1CC[C@H](C(F)(F)F)CN1	1.1

C11H22ClN5O3S2Si:

isomer	ΔH relative to the lowest isomer listed (kcal/mol)
CCC[Si@@](C)(CS(=O)(=O)c1cnnn1CN)[C@@]1(Cl)CS[C@H](O)N1	0.0
CCC[Si@@](C)(CS(=O)(=O)c1cnnn1CN)[C@@]1(Cl)CS[C@@H](O)N1	0.6
CCC[Si@@](C)(CS(=O)(=O)c1cnnn1CN)[C@]1(Cl)CS[C@H](O)N1	1.3
CCC[Si@@](C)(CS(=O)(=O)c1cnnn1CN)[C@]1(Cl)CS[C@@H](O)N1	4.6

C10H7F3N2O:

isomer	ΔH relative to the lowest isomer listed (kcal/mol)
N#Cc1ccc(/C=N/COC(F)(F)F)cc1	0.0
N#Cc1ccc(/C=N\COC(F)(F)F)cc1	8.0

C11H7N5S:

isomer	ΔH relative to the lowest isomer listed (kcal/mol)
C(=C\c1cccc2nccnc12)/c1nnsn1	0.0
C(=C/c1cccc2nccnc12)/c1nnsn1	3.9